Reaction thermochemistry (computed, isolated molecules, 298.15 K, from a machine-learned potential, ±0.6 kcal/mol)

| reaction | type | heat of reaction (kcal/mol) | Gibbs energy of reaction (kcal/mol) |
| --- | --- | --- | --- |
| CCN(C)C + O=CBr -> CN(C)CC(=O)Br + C (methane) | reverse of the exchange of groups with methane | -11.5 | -9.6 |
| CN(C)CC(=O)Cl + Br (hydrogen bromide) -> CN(C)CC(=O)Br + Cl (hydrogen chloride) | reverse of the exchange of bromine for chlorine | -1.5 | -1.5 |
| CN(CCl)CC(=O)Br + Cl (hydrogen chloride) -> CN(C)CC(=O)Br + ClCl (chlorine) | reverse of the chlorination of a saturated carbon | 32.2 | 31.9 |
| CN(C)C(Cl)C(=O)Br + Cl (hydrogen chloride) -> CN(C)CC(=O)Br + ClCl (chlorine) | reverse of the chlorination of a saturated carbon | 28.1 | 27.5 |
| CC(=O)Br + CN(C)C (trimethylamine) -> CN(C)CC(=O)Br + C (methane) | reverse of the exchange of groups with methane | -3.4 | -1.9 |
| CN(C)CC(O)(O)C(F)F -> CN(C)CC(=O)C(F)F + O (water) | reverse of the hydration of the carbonyl group | 14.1 | 1.8 |
| CN(C)CC(=NO)C(F)F + O (water) -> CN(C)CC(=O)C(F)F + NO (hydroxylamine) | reverse of the oxime formation | 16.4 | 14.2 |
| COC(O)(CN(C)C)C(F)F -> CN(C)CC(=O)C(F)F + CO (methanol) | reverse of the addition of methanol to the carbonyl group | 16.6 | 3.0 |
| CN(CCl)CC(=O)C(F)F + Cl (hydrogen chloride) -> CN(C)CC(=O)C(F)F + ClCl (chlorine) | reverse of the chlorination of a saturated carbon | 34.1 | 33.3 |
| CC(=O)CN(C)C + FCF -> CN(C)CC(=O)C(F)F + C (methane) | reverse of the exchange of groups with methane | 0.4 | 2.5 |
| CN(C)CC(O)(C#N)C(F)F -> CN(C)CC(=O)C(F)F + C#N (hydrogen cyanide) | reverse of the addition of hydrogen cyanide to the carbonyl group | 17.2 | 5.3 |
| CN=C(CN(C)C)C(F)F + O (water) -> CN(C)CC(=O)C(F)F + CN (methylamine) | reverse of the imine formation with methylamine | 5.8 | 4.3 |
| CCN(C)C + O=CC(F)F -> CN(C)CC(=O)C(F)F + C (methane) | reverse of the exchange of groups with methane | -8.8 | -6.4 |
| COC(=O)CC(=O)CN(C)C + O (water) -> CN(C)CC(=O)CC(=O)O + CO (methanol) | reverse of the esterification with methanol | 5.3 | 4.0 |
| CCC(=O)O (propionic acid) + CN(C)CC=O -> CN(C)CC(=O)CC(=O)O + C (methane) | reverse of the exchange of groups with methane | -8.7 | -5.6 |
| COC(O)(CC(=O)O)CN(C)C -> CN(C)CC(=O)CC(=O)O + CO (methanol) | reverse of the addition of methanol to the carbonyl group | 11.6 | -2.1 |
| CNC(=O)CC(=O)CN(C)C + O (water) -> CN(C)CC(=O)CC(=O)O + CN (methylamine) | reverse of the condensation of the acid with methylamine | 7.5 | 6.9 |
| CN(C)CC(O)CC(=O)O -> CN(C)CC(=O)CC(=O)O + [H][H] (hydrogen) | reverse of the hydrogenation of the C=O bond | 17.7 | 8.2 |
| CN=C(CC(=O)O)CN(C)C + O (water) -> CN(C)CC(=O)CC(=O)O + CN (methylamine) | reverse of the imine formation with methylamine | 1.8 | -0.3 |
| CN(C)CC(CC(=O)O)=NO + O (water) -> CN(C)CC(=O)CC(=O)O + NO (hydroxylamine) | reverse of the oxime formation | 11.5 | 8.9 |
| CN(C)CC(=O)C(Cl)C(=O)O + Cl (hydrogen chloride) -> CN(C)CC(=O)CC(=O)O + ClCl (chlorine) | reverse of the chlorination of a saturated carbon | 22.6 | 21.8 |
| CN(C)CC(O)(C#N)CCl -> CN(C)CC(=O)CCl + C#N (hydrogen cyanide) | reverse of the addition of hydrogen cyanide to the carbonyl group | 14.4 | 2.4 |
| CN(C)CC(=O)CO + Cl (hydrogen chloride) -> CN(C)CC(=O)CCl + O (water) | reverse of the exchange of chlorine for hydroxyl | -1.4 | -2.3 |
| CN(C)C(Cl)C(=O)CCl + Cl (hydrogen chloride) -> CN(C)CC(=O)CCl + ClCl (chlorine) | reverse of the chlorination of a saturated carbon | 31.8 | 31.1 |
| CN=C(CCl)CN(C)C + O (water) -> CN(C)CC(=O)CCl + CN (methylamine) | reverse of the imine formation with methylamine | 2.1 | 1.2 |
| CC(=O)CN(C)C + CCl (chloromethane) -> CN(C)CC(=O)CCl + C (methane) | reverse of the exchange of groups with methane | -0.9 | 0.7 |
| CN(C)CC(O)(O)CCl -> CN(C)CC(=O)CCl + O (water) | reverse of the hydration of the carbonyl group | 10.3 | -2.0 |
| CN(C)CC(CCl)=NO + O (water) -> CN(C)CC(=O)CCl + NO (hydroxylamine) | reverse of the oxime formation | 12.5 | 10.7 |
| CN(C)CC(O)CCl -> CN(C)CC(=O)CCl + [H][H] (hydrogen) | reverse of the hydrogenation of the C=O bond | 19.9 | 10.6 |
| CN(C)C(Cl)C(=O)S(C)=O + Cl (hydrogen chloride) -> CN(C)CC(=O)S(C)=O + ClCl (chlorine) | reverse of the chlorination of a saturated carbon | 31.6 | 31.1 |
| CN(CCl)CC(=O)S(C)=O + Cl (hydrogen chloride) -> CN(C)CC(=O)S(C)=O + ClCl (chlorine) | reverse of the chlorination of a saturated carbon | 33.9 | 33.2 |
| CC(=O)S(C)=O + CN(C)C (trimethylamine) -> CN(C)CC(=O)S(C)=O + C (methane) | reverse of the exchange of groups with methane | -1.5 | 0.2 |
| CCN(C)C + CS(=O)C=O -> CN(C)CC(=O)S(C)=O + C (methane) | reverse of the exchange of groups with methane | -10.6 | -8.2 |
| CC(N)=O (acetamide) + CN(C)C (trimethylamine) -> CN(C)CC(N)=O + C (methane) | reverse of the exchange of groups with methane | -5.3 | -2.7 |
| CCN(C)C + NC=O (formamide) -> CN(C)CC(N)=O + C (methane) | reverse of the exchange of groups with methane | -10.4 | -8.1 |
| CN(C)CC(=O)O + N (ammonia) -> CN(C)CC(N)=O + O (water) | reverse of the hydrolysis of the C(=O)-N bond | -2.9 | -3.4 |
| CN(CCl)CC(N)=O + Cl (hydrogen chloride) -> CN(C)CC(N)=O + ClCl (chlorine) | reverse of the chlorination of a saturated carbon | 33.0 | 32.8 |
| CN(C)C(Cl)C(N)=O + Cl (hydrogen chloride) -> CN(C)CC(N)=O + ClCl (chlorine) | reverse of the chlorination of a saturated carbon | 30.6 | 30.2 |